# Reaction enthalpies from bond strengths, computed (isolated molecules, 298.15 K, bond dissociation enthalpies in kJ/mol, machine-learned potential, ±2 kJ/mol)

NCSC1CCCC1 + N -> NCN + SC1CCCC1: ΔH 25 kJ/mol
  broken: C-S in NCSC1CCCC1 283, N-H in N 449
  formed: C-N in NCN 342, S-H in SC1CCCC1 365